**Calculated bonds broken and formed (isolated molecules, 298.15 K, bond dissociation enthalpies in kJ/mol, ±2 kJ/mol)**

COc1ccc(CC(=O)C=[N+]=[N-])cc1 + S (hydrogen sulfide) → COc1ccc(S)cc1 + CC(=O)C=[N+]=[N-]
Broken: C-C in COc1ccc(CC(=O)C=[N+]=[N-])cc1 414.0, S-H in S (hydrogen sulfide) 380.5
Formed: C-S in COc1ccc(S)cc1 368.9, C-H in CC(=O)C=[N+]=[N-] 401.6
ΔH = 794.5 - 770.5 = 24.0 kJ/mol

COC(=O)CC(=O)OCS(C)(=O)=O + C (methane) → CC (ethane) + CS(=O)(=O)COC(=O)CC(=O)O
Broken: C-O in COC(=O)CC(=O)OCS(C)(=O)=O 381.1, C-H in C (methane) 438.0
Formed: C-C in CC (ethane) 376.5, O-H in CS(=O)(=O)COC(=O)CC(=O)O 470.0
ΔH = 819.1 - 846.5 = -27.4 kJ/mol

C=CC(CC(C=C)C(C)C)OC(F)(F)F + [H][H] (hydrogen) → C=CC(CCOC(F)(F)F)C(C)C + C=C (ethylene)
Broken: C-C in C=CC(CC(C=C)C(C)C)OC(F)(F)F 418.9, H-H in [H][H] (hydrogen) 435.4
Formed: C-H in C=CC(CCOC(F)(F)F)C(C)C 412.5, C-H in C=C (ethylene) 462.1
ΔH = 854.3 - 874.6 = -20.3 kJ/mol

C=C(C1CC1)[N+](=O)[O-] + F (hydrogen fluoride) → FC1CC1 (fluorocyclopropane) + C=C[N+](=O)[O-]
Broken: C-C in C=C(C1CC1)[N+](=O)[O-] 491.3, F-H in F (hydrogen fluoride) 570.3
Formed: C-F in FC1CC1 (fluorocyclopropane) 501.2, C-H in C=C[N+](=O)[O-] 488.5
ΔH = 1061.6 - 989.7 = 71.9 kJ/mol

CC(C)c1cc(C(F)(F)F)ccn1 + Br (hydrogen bromide) → CBr (bromomethane) + CCc1cc(C(F)(F)F)ccn1
Broken: C-C in CC(C)c1cc(C(F)(F)F)ccn1 323.2, Br-H in Br (hydrogen bromide) 364.7
Formed: C-Br in CBr (bromomethane) 293.5, C-H in CCc1cc(C(F)(F)F)ccn1 366.7
ΔH = 687.9 - 660.2 = 27.7 kJ/mol

ClC1CCN(Cc2ccccc2)CC1 + Cl (hydrogen chloride) → ClCc1ccccc1 (chloromethylbenzene) + ClC1CCNCC1
Broken: C-N in ClC1CCN(Cc2ccccc2)CC1 293.5, Cl-H in Cl (hydrogen chloride) 431.1
Formed: C-Cl in ClCc1ccccc1 (chloromethylbenzene) 299.6, N-H in ClC1CCNCC1 400.1
ΔH = 724.6 - 699.7 = 24.9 kJ/mol